# Conformers (calculated, isolated molecules, atoms numbered as in the SMILES, hydrogens last, from a machine-learned potential, ±0.1 kcal/mol)

## CC(=O)NCO[C@H](C)c1c[nH]c(S)c1B(O)O

conformer: shape, relative energy (kcal/mol)
1: C1-C2-N4-C5 169°; C2-N4-C5-O6 -85°; N4-C5-O6-C7 -86°; C5-O6-C7-C8 -170°; O6-C7-C9-C10 -128°; hydrogen bond O17-H···O6 1.83 Å, 0.00
2: C1-C2-N4-C5 -11°; C2-N4-C5-O6 -104°; N4-C5-O6-C7 69°; C5-O6-C7-C8 -162°; O6-C7-C9-C10 25°, 4.20
3: C1-C2-N4-C5 -13°; C2-N4-C5-O6 -74°; N4-C5-O6-C7 178°; C5-O6-C7-C8 -175°; O6-C7-C9-C10 -132°; hydrogen bond O16-H···O6 1.80 Å, 4.84
4: C1-C2-N4-C5 173°; C2-N4-C5-O6 -105°; N4-C5-O6-C7 77°; C5-O6-C7-C8 -167°; O6-C7-C9-C10 52°, 9.77
5: C1-C2-N4-C5 174°; C2-N4-C5-O6 -100°; N4-C5-O6-C7 78°; C5-O6-C7-C8 -165°; O6-C7-C9-C10 -125°, 10.60

## N#Cc1cc(S(=O)(=O)[C@H]2Cc3cncnc32)cc2c1CCO2

1: C4-C5-S6-O7 -156°; C5-S6-C9-C10 -165°, 0.00
2: C4-C5-S6-O7 -158°; C5-S6-C9-C10 -166°, 0.02
3: C4-C5-S6-O7 -22°; C5-S6-C9-C10 -165°, 0.03
4: C4-C5-S6-O7 26°; C5-S6-C9-C10 -166°, 0.03

## CS(=O)(=O)[C@H]1SCC[C@H]1SC#N

1: C1-S2-C5-S6 57°; C8-C9-S10-C11 -69°, 0.00
2: C1-S2-C5-S6 162°; C8-C9-S10-C11 -173°, 0.97
3: C1-S2-C5-S6 -64°; C8-C9-S10-C11 -62°, 1.40
4: C1-S2-C5-S6 58°; C8-C9-S10-C11 -59°, 1.98
5: C1-S2-C5-S6 58°; C8-C9-S10-C11 41°, 2.96